**Conformers, calculated (gas phase, atoms numbered as in the SMILES, hydrogens last, from a machine-learned potential, ±0.4 kJ/mol)**

C#Cc1nc2ccc(C(N)=O)cc2[nH]1:

conformer: shape | ΔE (kJ/mol)
1: C7-C8-C9-N10 19°; C8-C9-N10-H18 21° | 0.00
2: C7-C8-C9-N10 159°; C8-C9-N10-H18 -171° | 4.08

C#Cc1nc2ccc(CC)cc2[nH]1:

1: C7-C8-C9-C10 82° | 0.00
2: C7-C8-C9-C10 1° | 5.35

C#Cc1nc2ccc(CO)cc2[nH]1:

1: C7-C8-C9-O10 148°; C8-C9-O10-H19 -60° | 0.00
2: C7-C8-C9-O10 179°; C8-C9-O10-H19 179° | 2.12
3: C7-C8-C9-O10 44°; C8-C9-O10-H19 -170° | 6.02

C#Cc1nc2ccc(O)cc2[nH]1:

1: C7-C8-O9-H16 0° | 0.00
2: C7-C8-O9-H16 -180° | 1.60

C#Cc1nc2ccc(OC)cc2[nH]1:

1: C7-C8-O9-C10 -180° | 0.00
2: C7-C8-O9-C10 1° | 2.57

C#Cc1nc2ccc(S)cc2[nH]1:

1: C7-C8-S9-H16 35° | 0.00
2: C7-C8-S9-H16 178° | 0.59